# Molecules in contact, computed (gas phase, best geometry found, against the relaxed molecules far apart, ±0.1 kcal/mol)

pair	binding energy (kcal/mol)
acetonitrile, CC#N with indole, c1ccc2[nH]ccc2c1	7.3